Deprotonation enthalpies (calculated, isolated molecules, 298.15 K, ±2 kJ/mol):

SC1CCC2CCCC12

| ion formed | atom | deprotonation enthalpy (kJ/mol) |
| --- | --- | --- |
| [S-]C1CCC2CCCC12 | S | 1473 |

N#Cc1cc(S)no1

| ion formed | atom | deprotonation enthalpy (kJ/mol) |
| --- | --- | --- |
| N#Cc1cc([S-])no1 | S | 1347 |

C#CCCCC(Cl)c1ccco1

| ion formed | atom | deprotonation enthalpy (kJ/mol) |
| --- | --- | --- |
| [C-]#CCCCC(Cl)c1ccco1 | C | 1552 |

COc1ccc(CC(=O)N=[N+]=[N-])cc1

| ion formed | atom | deprotonation enthalpy (kJ/mol) |
| --- | --- | --- |
| COc1ccc([CH-]C(=O)N=[N+]=[N-])cc1 | C | 1431 |

C#Cc1cccnc1Cl

| ion formed | atom | deprotonation enthalpy (kJ/mol) |
| --- | --- | --- |
| [C-]#Cc1cccnc1Cl | C | 1522 |